## Calculated enthalpies of isomers (isolated molecules, 298.15 K)

### C11H9F3O3 (±0.012 eV)

isomer	ΔH relative to the lowest isomer listed (eV)
O=C1OC[C@@H](c2ccccc2)[C@H]1OC(F)(F)F	0.034
O=C1OC[C@@H](c2ccccc2)[C@@H]1OC(F)(F)F	0.000

### C13H16O3 (±0.011 eV)

isomer	ΔH relative to the lowest isomer listed (eV)
COC(=O)[C@@H]1CO[C@@H](Cc2ccccc2)C1	0.015
COC(=O)[C@@H]1CO[C@H](Cc2ccccc2)C1	0.000

### C7H8N2OS (±0.009 eV)

isomer	ΔH relative to the lowest isomer listed (eV)
CSc1cnccc1/C=N\O	0.097
CSc1cnccc1/C=N/O	0.000

### C10H19N3 (±0.01 eV)

isomer	ΔH relative to the lowest isomer listed (eV)
CC(C)(C)[C@@H]1CN[C@](C#N)(CN)C1	0.033
CC(C)(C)[C@@H]1CN[C@@](C#N)(CN)C1	0.000

### C12H12N2 (±0.03 eV)

isomer	ΔH relative to the lowest isomer listed (eV)
NCc1ccc(-c2ccccc2)nc1	0.275
Nc1ccnc(Cc2ccccc2)c1	0.000

### C14H22N8S2 (±0.015 eV)

isomer	ΔH relative to the lowest isomer listed (eV)
CN(Cc1cncnc1)c1nsc(S[C@@H]2C[C@H](CN)[C@]2(C)NN)n1	0.220
CN(Cc1cncnc1)c1nsc(S[C@@H]2C[C@@H](CN)[C@]2(C)NN)n1	0.208
CN(Cc1cncnc1)c1nsc(S[C@@H]2C[C@H](CN)[C@@]2(C)NN)n1	0.051
CN(Cc1cncnc1)c1nsc(S[C@@H]2C[C@@H](CN)[C@@]2(C)NN)n1	0.000

### C9H19BrSi (±0.009 eV)

isomer	ΔH relative to the lowest isomer listed (eV)
C[Si](C)(C)[C@@H]1CCC[C@@H](Br)C1	0.021
C[Si](C)(C)[C@@H]1CCC[C@H](Br)C1	0.000

### C6H11NO2S (±0.02 eV)

isomer	ΔH relative to the lowest isomer listed (eV)
C=CC/C=N/CS(C)(=O)=O	1.183
COC(=O)C/N=C/CSC	0.233
CSC/N=C/COC(C)=O	0.188
CSC/C=N/COC(C)=O	0.000